Calculated electron affinities of radicals (gas phase, 298.15 K, ±0.5 kcal/mol)

| radical | anion | electron affinity (kcal/mol) |
| --- | --- | --- |
| COC(CC[NH])OC | COC(CC[NH-])OC | 22.0 |
| [O]B(O)c1cscn1 | [O-]B(O)c1cscn1 | 77.5 |